**Electron affinities of radicals, computed (isolated molecules, 298.15 K, ±2 kJ/mol)**

radical	anion	electron affinity (kJ/mol)
[NH]C(=O)C1CC([N+](=O)[O-])C(=O)O1	[NH-]C(=O)C1CC([N+](=O)[O-])C(=O)O1	385.1
NC(=O)[C]1CC([N+](=O)[O-])C(=O)O1	NC(=O)[C-]1CC([N+](=O)[O-])C(=O)O1	218.0